Calculated bonds broken and formed (isolated molecules, 298.15 K, bond dissociation enthalpies in kcal/mol, machine-learned potential, ±0.6 kcal/mol)

ClCOc1cccc(Cc2ccccc2)c1 + ammonia, N → Nc1cccc(Cc2ccccc2)c1 + OCCl: ΔH -1.6 kcal/mol
  broken: C-O in ClCOc1cccc(Cc2ccccc2)c1 100.5, N-H in ammonia, N 107.2
  formed: C-N in Nc1cccc(Cc2ccccc2)c1 104.1, O-H in OCCl 105.2